Computed interaction energies of N[C@@H]1CC[C@@H]1S and benzonitrile (N#Cc1ccccc1), C···C (isolated molecules, molecules kept rigid in the shapes that they have in contact, zero with the same shapes far apart, ±0.4 kJ/mol)

distance (Å): interaction energy (kJ/mol)
3.12: -8.7
3.32: -16.6
3.52: -18.3
3.72: -17.2
3.92: -15.1
4.22: -11.6
4.52: -8.7
5.02: -5.3
5.52: -3.3
6.52: -1.5
7.52: -0.8
9.52: -0.3